Bond dissociation enthalpies, computed (isolated molecules, 298.15 K, ±3 kJ/mol)

C#CCC=Cc1cccc(C(C)(C)C)c1:

bond	radicals formed	bond dissociation enthalpy (kJ/mol)
C-C	[C]#C + [CH2]C=Cc1cccc(C(C)(C)C)c1	441.7
C-C	C#C[CH2] + [CH]=Cc1cccc(C(C)(C)C)c1	379.1
C-C	[CH]=CCC#C + CC(C)(C)c1c[c]ccc1	490.5
C-C	C#CCC=Cc1c[c]ccc1 + tert-butyl radical, C[C](C)C	411.1
C-C	C#CCC=Cc1cccc([C](C)C)c1 + methyl radical, [CH3]	320.1
C-H	[C]#CCC=Cc1cccc(C(C)(C)C)c1 + hydrogen atom, [H]	557.8
C-H	C#C[CH]C=Cc1cccc(C(C)(C)C)c1 + hydrogen atom, [H]	314.5
C-H	C#CC[C]=Cc1cccc(C(C)(C)C)c1 + hydrogen atom, [H]	457.4
C-H	C#CCC=[C]c1cccc(C(C)(C)C)c1 + hydrogen atom, [H]	437.2
C-H	C#CCC=Cc1[c]ccc(C(C)(C)C)c1 + hydrogen atom, [H]	469.2
C-H	C#CCC=Cc1c[c]cc(C(C)(C)C)c1 + hydrogen atom, [H]	469.5
C-H	C#CCC=Cc1cc[c]c(C(C)(C)C)c1 + hydrogen atom, [H]	467.0
C-H	C#CCC=Cc1cccc(C([CH2])(C)C)c1 + hydrogen atom, [H]	428.5
C-H	C#CCC=Cc1[c]c(C(C)(C)C)ccc1 + hydrogen atom, [H]	462.8

C#CCC=Cc1cccc(C(F)(F)F)c1:

bond	radicals formed	bond dissociation enthalpy (kJ/mol)
C-C	[C]#C + [CH2]C=Cc1cccc(C(F)(F)F)c1	442.8
C-C	C#C[CH2] + [CH]=Cc1cccc(C(F)(F)F)c1	376.1
C-C	[CH]=CCC#C + FC(F)(F)c1c[c]ccc1	494.3
C-C	C#CCC=Cc1c[c]ccc1 + F[C](F)F	462.5
C-F	C#CCC=Cc1cccc([C](F)F)c1 + fluorine atom, [F]	499.4
C-H	[C]#CCC=Cc1cccc(C(F)(F)F)c1 + hydrogen atom, [H]	558.3
C-H	C#C[CH]C=Cc1cccc(C(F)(F)F)c1 + hydrogen atom, [H]	316.0
C-H	C#CC[C]=Cc1cccc(C(F)(F)F)c1 + hydrogen atom, [H]	457.7
C-H	C#CCC=[C]c1cccc(C(F)(F)F)c1 + hydrogen atom, [H]	439.6
C-H	C#CCC=Cc1[c]ccc(C(F)(F)F)c1 + hydrogen atom, [H]	470.1
C-H	C#CCC=Cc1c[c]cc(C(F)(F)F)c1 + hydrogen atom, [H]	474.0
C-H	C#CCC=Cc1cc[c]c(C(F)(F)F)c1 + hydrogen atom, [H]	479.1
C-H	C#CCC=Cc1[c]c(C(F)(F)F)ccc1 + hydrogen atom, [H]	473.9